Geometry and vibrations, calculated (isolated molecules, Å, at the energy minimum)

N[C@H]1CC[C@H](c2ccccc2)C1=O, C11H13NO:

Frequencies (harmonic, cm-1): 22, 41, 83, 144, 224, 233, 260, 289, 308, 368, 409, 471, 505, 542, 568, 619, 630, 708, 721, 732, 785, 854, 854, 858, 906, 921, 936, 984, 987, 997, 1004, 1020, 1051, 1080, 1096, 1112, 1158, 1174, 1177, 1192, 1201, 1219, 1233, 1291, 1297, 1315, 1332, 1349, 1366, 1374, 1399, 1488, 1499, 1510, 1535, 1633, 1648, 1655, 1803, 2922, 3026, 3051, 3055, 3113, 3120, 3161, 3174, 3187, 3197, 3208, 3499, 3597
Zero-point energy: 5.981 eV
Entropy at 298.15 K (vibrations below 60 cm^-1 counted as 60): 438.6 J/(mol K)
Rotational constants (GHz): 1.946, 0.457, 0.437

26
N[C@H]1CC[C@H](c2ccccc2)C1=O
H 1.1872 2.2170 1.6303
C -1.5864 0.5049 0.7350
C 0.9649 -1.4164 0.4739
H -1.9007 -0.3329 0.1240
C 0.7870 0.0479 0.0430
C 0.6781 -1.5016 -1.8991
C -2.1484 2.3188 2.2169
C -2.5369 1.2335 1.4370
H 2.5605 -1.8378 -0.9424
H -0.0062 -1.8382 0.7406
N 1.2389 -1.5706 -3.2296
O 0.2542 0.8579 -2.2018
H -0.3382 -1.9253 -1.8234
C 0.1430 1.9370 1.5788
H 0.8532 -0.8166 -3.7864
H 1.4468 -3.1925 -0.7314
H -2.8882 2.8884 2.7611
H 1.0070 -2.4419 -3.6838
C -0.8062 2.6693 2.2858
H 1.6150 -1.5144 1.3402
C 0.5148 -0.0545 -1.4592
C 1.5158 -2.1075 -0.7781
C -0.2344 0.8473 0.7992
H -3.5805 0.9598 1.3711
H 1.7554 0.5542 0.1140
H -0.4960 3.5141 2.8843

N[C@H]1CC[C@@H](c2ccccc2)C1=O, C11H13NO:

Frequencies (harmonic, cm-1): 29, 42, 89, 132, 218, 236, 265, 301, 321, 384, 411, 464, 502, 551, 612, 628, 650, 665, 712, 763, 812, 838, 860, 866, 911, 932, 933, 969, 989, 1006, 1014, 1021, 1047, 1052, 1096, 1106, 1151, 1164, 1173, 1200, 1202, 1209, 1224, 1295, 1298, 1332, 1348, 1353, 1370, 1372, 1378, 1488, 1489, 1503, 1535, 1633, 1648, 1655, 1804, 3015, 3028, 3050, 3073, 3102, 3126, 3164, 3172, 3185, 3195, 3207, 3496, 3584
Zero-point energy: 5.991 eV
Entropy at 298.15 K (vibrations below 60 cm^-1 counted as 60): 437.1 J/(mol K)
Rotational constants (GHz): 1.748, 0.501, 0.482

26
N[C@H]1CC[C@@H](c2ccccc2)C1=O
C -2.9103 0.8419 1.8684
C -3.3556 -0.4535 1.6404
H 2.2784 0.3955 -2.7584
H 2.4514 -2.2939 -0.3735
H 0.6537 1.8344 0.4154
H 2.7869 -1.9030 -1.9222
C 2.0455 0.7145 -1.7433
H -3.5129 1.5294 2.4450
O 1.7811 -0.4949 1.5941
C 2.5336 -0.2819 -0.6989
H -4.3066 -0.7791 2.0372
C 1.6080 -0.0355 0.4941
H 0.0940 1.7124 -1.9295
H 2.5278 1.6796 -1.5760
H -2.9065 -2.3442 0.7255
H -1.3367 2.2654 1.5417
N 2.2239 -1.6497 -1.1206
H -0.7328 -1.6045 -0.1767
H 0.0282 -0.0498 -1.8823
C 0.4252 0.8274 0.0474
C 0.5387 0.8255 -1.4832
C -1.3464 -0.9155 0.3915
H 3.5764 -0.1312 -0.4078
C -1.6836 1.2567 1.3576
C -2.5686 -1.3325 0.9009
C -0.8928 0.3864 0.6133

NC[C@H]1CC[C@@H](B(O)O)C1=O, C6H12BNO3:

Frequencies (harmonic, cm-1): 39, 76, 101, 146, 181, 227, 250, 306, 324, 387, 400, 417, 500, 541, 585, 613, 626, 670, 743, 764, 830, 879, 889, 948, 953, 987, 1030, 1038, 1064, 1077, 1095, 1114, 1133, 1176, 1198, 1204, 1232, 1263, 1286, 1320, 1342, 1345, 1371, 1382, 1436, 1448, 1501, 1515, 1517, 1658, 1753, 2970, 3014, 3031, 3035, 3056, 3070, 3112, 3126, 3505, 3593, 3715, 3848
Zero-point energy: 5.266 eV
Entropy at 298.15 K (vibrations below 60 cm^-1 counted as 60): 429.2 J/(mol K)
Rotational constants (GHz): 1.864, 0.764, 0.614

23
NC[C@H]1CC[C@@H](B(O)O)C1=O
H -1.6262 1.0735 1.8109
O 0.0803 -3.0603 0.3536
O 1.7393 -0.8054 0.4743
N 2.5929 1.6327 -1.0453
H -1.5710 2.0661 -0.4229
H 0.7985 2.2494 -1.8945
H -1.3827 0.4795 -1.1697
H 1.0586 0.5145 -2.0567
H 3.1241 1.8389 -1.8801
B -0.9028 -2.1759 0.6512
H -2.6222 -0.0386 0.8740
H -2.2887 -3.4364 0.1910
H 2.9927 0.7991 -0.6331
C -0.5659 -0.7228 1.2082
C 1.1983 1.3718 -1.3848
C 0.6839 -0.2012 0.5381
C -1.1318 1.0796 -0.2900
C -1.6198 0.3681 0.9788
C 0.3873 1.1299 -0.1258
O -2.2068 -2.5320 0.5032
H 0.9505 -2.6486 0.4450
H 0.6454 1.9026 0.6086
H -0.3338 -0.8843 2.2661

NC[C@H]1CC[C@@H](C(=O)O)C1=O, C7H11NO3:

Frequencies (harmonic, cm-1): 37, 82, 112, 129, 201, 244, 262, 284, 313, 425, 434, 506, 544, 617, 629, 676, 716, 742, 800, 840, 872, 887, 932, 964, 982, 996, 1066, 1088, 1127, 1146, 1162, 1198, 1215, 1224, 1261, 1285, 1317, 1328, 1348, 1361, 1379, 1419, 1424, 1496, 1504, 1513, 1662, 1766, 1843, 3004, 3020, 3054, 3064, 3068, 3087, 3122, 3142, 3520, 3598, 3607
Zero-point energy: 4.999 eV
Entropy at 298.15 K (vibrations below 60 cm^-1 counted as 60): 420.1 J/(mol K)
Rotational constants (GHz): 1.691, 0.891, 0.750

22
NC[C@H]1CC[C@@H](C(=O)O)C1=O
H -3.1392 -0.7165 -1.2018
C 1.6665 -1.6843 0.7105
C -0.4580 1.0274 -0.3613
O 0.7656 -0.4508 -1.8604
C 1.5593 -0.1857 0.4153
H 1.0779 0.1205 2.5077
O 1.6269 -2.1381 1.8175
C -1.7475 0.7834 -1.1298
O 1.8668 -2.4558 -0.3649
H -1.0851 -0.0631 1.3735
C 0.6453 0.0800 -0.7746
C -0.5057 0.8346 1.1554
H -2.5261 1.4161 -0.7041
H 1.4675 1.5977 1.6206
C 0.9621 0.6338 1.5576
H 1.7247 -1.9266 -1.1692
N -2.1575 -0.6117 -0.9916
H -0.0867 2.0364 -0.5821
H 2.5701 0.1228 0.1368
H -1.6514 -1.1876 -1.6510
H -0.9691 1.6760 1.6659
H -1.6065 1.0915 -2.1698

NC[C@H]1CC[C@H](C(F)F)C1=O, C7H11F2NO:

Frequencies (harmonic, cm-1): 34, 74, 105, 126, 150, 213, 259, 270, 290, 328, 426, 501, 543, 562, 585, 683, 748, 777, 860, 876, 897, 933, 960, 976, 1005, 1026, 1082, 1118, 1135, 1170, 1176, 1190, 1197, 1214, 1281, 1304, 1318, 1324, 1355, 1369, 1383, 1404, 1419, 1421, 1503, 1505, 1515, 1662, 1794, 3009, 3023, 3053, 3061, 3068, 3085, 3118, 3119, 3133, 3513, 3599
Zero-point energy: 4.949 eV
Entropy at 298.15 K (vibrations below 60 cm^-1 counted as 60): 429.0 J/(mol K)
Rotational constants (GHz): 2.189, 0.675, 0.610

22
NC[C@H]1CC[C@H](C(F)F)C1=O
H 1.6483 0.6668 -0.5789
C 0.2894 1.0061 1.0551
H -0.7208 1.4009 1.1702
H 0.4298 2.8409 -1.0458
F -0.0761 -3.3733 1.6735
C -0.2772 -1.2897 0.6026
H -1.7633 1.1600 -1.9471
O -0.3531 -0.9869 -1.8052
H 0.4717 1.6896 -2.3785
H -0.2208 -3.2603 -0.3128
C 0.2096 -2.7104 0.5214
C -0.0486 -0.5564 -0.7190
H 1.4343 -0.6898 1.7627
F 1.5646 -2.7324 0.3798
H -1.3603 -1.3234 0.7492
C 0.0599 1.8723 -1.3821
H 0.9860 1.7033 1.5161
C 0.3877 -0.4033 1.6555
N -1.4025 1.9027 -1.3624
H -1.7423 2.7704 -1.7516
C 0.5694 0.8001 -0.4327
H -0.0857 -0.4873 2.6299

NC[C@H]1CC[C@@H](C(F)F)C1=O, C7H11F2NO:

Frequencies (harmonic, cm-1): 37, 77, 100, 133, 164, 187, 240, 259, 321, 346, 360, 495, 545, 564, 609, 654, 730, 814, 846, 859, 900, 939, 975, 977, 1039, 1058, 1072, 1112, 1136, 1147, 1168, 1180, 1208, 1244, 1259, 1285, 1317, 1339, 1346, 1354, 1370, 1403, 1415, 1435, 1499, 1511, 1518, 1664, 1794, 2984, 3014, 3051, 3068, 3087, 3099, 3115, 3119, 3128, 3504, 3589
Zero-point energy: 4.945 eV
Entropy at 298.15 K (vibrations below 60 cm^-1 counted as 60): 429.8 J/(mol K)
Rotational constants (GHz): 2.090, 0.674, 0.619

22
NC[C@H]1CC[C@@H](C(F)F)C1=O
C -0.2979 2.1094 0.3106
C 1.0285 -1.3888 -0.4154
H 1.3813 -2.2099 0.2042
H 1.5088 2.6739 1.0870
F -0.8542 -3.6234 0.2152
H -2.3244 -2.2840 0.0666
H 0.5709 1.1832 -1.4038
C 1.1675 -0.0222 0.2749
C -0.9871 -0.0752 -0.7505
H -0.6497 -1.9562 -1.7313
F -1.0157 -1.8724 1.5090
H -0.7340 1.7975 1.2676
N 0.8168 3.0441 0.4483
C -0.4610 -1.5143 -0.7529
O -2.1408 0.2256 -0.9351
C -1.2516 -2.3248 0.2436
C 0.1537 0.8735 -0.4380
H -1.0891 2.5951 -0.2585
H 2.1827 0.3643 0.2181
H 0.8921 -0.1116 1.3277
H 1.6085 -1.3976 -1.3377
H 0.4946 3.9137 0.8504